Proton affinities, calculated (gas phase, 298.15 K, from a machine-learned potential, ±0.03 eV)

C#CCNC(=O)C(CN)CC(C)(C)C:

| ion formed | atom | proton affinity (eV) |
| --- | --- | --- |
| C#CCNC(=O)C(C[NH3+])CC(C)(C)C | N | 10.051 |
| C#CCNC(=[OH+])C(CN)CC(C)(C)C | O | 9.867 |

C#CCNC(=O)CCC#N:

| ion formed | atom | proton affinity (eV) |
| --- | --- | --- |
| C#CCNC(=[OH+])CCC#N | O | 9.001 |

C=CC(C)C(=O)NCCc1ccccc1:

| ion formed | atom | proton affinity (eV) |
| --- | --- | --- |
| C=CC(C)C(=[OH+])NCCc1ccccc1 | O | 9.576 |

C=CC(CC#N)C(=O)NCNC(C)=O:

| ion formed | atom | proton affinity (eV) |
| --- | --- | --- |
| C=CC(CC#N)C(=O)NCNC(C)=[OH+] | O | 9.711 |
| C=CC(CC#N)C(=[OH+])NCNC(C)=O | O | 9.665 |
| C=CC(CC#[NH+])C(=O)NCNC(C)=O | N | 8.375 |

C=CC(CC(N)=O)C(=O)NCCN:

| ion formed | atom | proton affinity (eV) |
| --- | --- | --- |
| C=CC(CC(N)=O)C(=O)NCC[NH3+] | N | 10.460 |
| C=CC(CC(N)=O)C(=[OH+])NCCN | O | 10.199 |

C=CC(CCN)C(=O)NCCc1ccccc1:

| ion formed | atom | proton affinity (eV) |
| --- | --- | --- |
| C=CC(CC[NH3+])C(=O)NCCc1ccccc1 | N | 10.564 |

C=CC(CCc1ccccc1)C(=O)NCC#N:

| ion formed | atom | proton affinity (eV) |
| --- | --- | --- |
| C=CC(CCc1ccccc1)C(=[OH+])NCC#N | O | 9.218 |

C=CC(CCc1ccccc1)C(=O)NCCl:

| ion formed | atom | proton affinity (eV) |
| --- | --- | --- |
| C=CC(CCc1ccccc1)C(=[OH+])NCCl | O | 9.236 |

C=CC(CS(C)(=O)=O)C(=O)NCC(C)=O:

| ion formed | atom | proton affinity (eV) |
| --- | --- | --- |
| C=CC(CS(C)(=O)=O)C(=[OH+])NCC(C)=O | O | 9.684 |

C=CC(CS(C)(=O)=O)C(=O)NC[N+](=O)[O-]:

| ion formed | atom | proton affinity (eV) |
| --- | --- | --- |
| C=CC(CS(C)(=O)=O)C(=[OH+])NC[N+](=O)[O-] | O | 9.276 |

C=CCC(C(=O)NCF)[N+](=O)[O-]:

| ion formed | atom | proton affinity (eV) |
| --- | --- | --- |
| C=CCC(C(=[OH+])NCF)[N+](=O)[O-] | O | 8.642 |

C=CCC(CN)C(=O)NCCc1ccccc1:

| ion formed | atom | proton affinity (eV) |
| --- | --- | --- |
| C=CCC(C[NH3+])C(=O)NCCc1ccccc1 | N | 10.288 |
| C=CCC(CN)C(=[OH+])NCCc1ccccc1 | O | 10.073 |